Bond lengths and angles (calculated, gas phase, atoms numbered as in the SMILES, hydrogens last):

C=C(F)CO/C=C/CO:

{"bond": "C1=C2", "length_angstrom": 1.321}
{"bond": "C2-F3", "length_angstrom": 1.348}
{"bond": "C2-C4", "length_angstrom": 1.490}
{"bond": "C4-O5", "length_angstrom": 1.409}
{"bond": "O5-C6", "length_angstrom": 1.354}
{"bond": "C6=C7", "length_angstrom": 1.336}
{"bond": "C7-C8", "length_angstrom": 1.493}
{"bond": "C8-O9", "length_angstrom": 1.423}
{"bond": "C1-H10", "length_angstrom": 1.076}
{"bond": "C1-H11", "length_angstrom": 1.078}
{"bond": "C4-H12", "length_angstrom": 1.094}
{"bond": "C4-H13", "length_angstrom": 1.095}
{"bond": "C6-H14", "length_angstrom": 1.082}
{"bond": "C7-H15", "length_angstrom": 1.081}
{"bond": "C8-H16", "length_angstrom": 1.088}
{"bond": "C8-H17", "length_angstrom": 1.094}
{"bond": "O9-H18", "length_angstrom": 0.959}

{"angle": "C1-C2-F3", "value_degrees": 121.0}
{"angle": "C1-C2-C4", "value_degrees": 129.1}
{"angle": "F3-C2-C4", "value_degrees": 109.9}
{"angle": "C2-C4-O5", "value_degrees": 108.8}
{"angle": "C4-O5-C6", "value_degrees": 115.6}
{"angle": "O5-C6-C7", "value_degrees": 128.0}
{"angle": "C6-C7-C8", "value_degrees": 120.7}
{"angle": "C7-C8-O9", "value_degrees": 112.3}

COC(C)(C)[C@@H]1S[C@@H](F)[C@@H](NS(=O)(=O)c2cnc[nH]2)S1:

{"bond": "C1-O2", "length_angstrom": 1.412}
{"bond": "O2-C3", "length_angstrom": 1.429}
{"bond": "C3-C4", "length_angstrom": 1.521}
{"bond": "C3-C5", "length_angstrom": 1.524}
{"bond": "C3-C6", "length_angstrom": 1.542}
{"bond": "C6-S7", "length_angstrom": 1.834}
{"bond": "S7-C8", "length_angstrom": 1.776}
{"bond": "C8-F9", "length_angstrom": 1.390}
{"bond": "C8-C10", "length_angstrom": 1.523}
{"bond": "C10-N11", "length_angstrom": 1.447}
{"bond": "N11-S12", "length_angstrom": 1.644}
{"bond": "S12=O13", "length_angstrom": 1.426}
{"bond": "S12=O14", "length_angstrom": 1.426}
{"bond": "S12-C15", "length_angstrom": 1.726}
{"bond": "C15:C16", "length_angstrom": 1.371}
{"bond": "C16:N17", "length_angstrom": 1.369}
{"bond": "N17:C18", "length_angstrom": 1.316}
{"bond": "C18:N19", "length_angstrom": 1.353}
{"bond": "C10-S20", "length_angstrom": 1.815}
{"bond": "S20-C6", "length_angstrom": 1.804}
{"bond": "N19:C15", "length_angstrom": 1.373}
{"bond": "C1-H21", "length_angstrom": 1.091}
{"bond": "C1-H22", "length_angstrom": 1.086}
{"bond": "C1-H23", "length_angstrom": 1.092}
{"bond": "C4-H24", "length_angstrom": 1.090}
{"bond": "C4-H25", "length_angstrom": 1.088}
{"bond": "C4-H26", "length_angstrom": 1.089}
{"bond": "C5-H27", "length_angstrom": 1.090}
{"bond": "C5-H28", "length_angstrom": 1.089}
{"bond": "C5-H29", "length_angstrom": 1.089}
{"bond": "C6-H30", "length_angstrom": 1.089}
{"bond": "C8-H31", "length_angstrom": 1.089}
{"bond": "C10-H32", "length_angstrom": 1.090}
{"bond": "N11-H33", "length_angstrom": 1.014}
{"bond": "C16-H34", "length_angstrom": 1.076}
{"bond": "C18-H35", "length_angstrom": 1.076}
{"bond": "N19-H36", "length_angstrom": 1.005}

{"angle": "C1-O2-C3", "value_degrees": 116.6}
{"angle": "O2-C3-C4", "value_degrees": 112.5}
{"angle": "O2-C3-C5", "value_degrees": 110.3}
{"angle": "O2-C3-C6", "value_degrees": 101.1}
{"angle": "C4-C3-C5", "value_degrees": 110.8}
{"angle": "C4-C3-C6", "value_degrees": 112.7}
{"angle": "C5-C3-C6", "value_degrees": 109.1}
{"angle": "C3-C6-S7", "value_degrees": 110.4}
{"angle": "C3-C6-S20", "value_degrees": 114.9}
{"angle": "S7-C6-S20", "value_degrees": 109.7}
{"angle": "C6-S7-C8", "value_degrees": 98.1}
{"angle": "S7-C8-F9", "value_degrees": 112.7}
{"angle": "S7-C8-C10", "value_degrees": 109.0}
{"angle": "F9-C8-C10", "value_degrees": 107.9}

CC(=O)/C=C/C=C/C=C/CC(C)=O:

{"bond": "C1-C2", "length_angstrom": 1.510}
{"bond": "C2=O3", "length_angstrom": 1.218}
{"bond": "C2-C4", "length_angstrom": 1.474}
{"bond": "C4=C5", "length_angstrom": 1.346}
{"bond": "C5-C6", "length_angstrom": 1.443}
{"bond": "C6=C7", "length_angstrom": 1.348}
{"bond": "C7-C8", "length_angstrom": 1.446}
{"bond": "C8=C9", "length_angstrom": 1.340}
{"bond": "C9-C10", "length_angstrom": 1.490}
{"bond": "C10-C11", "length_angstrom": 1.521}
{"bond": "C11-C12", "length_angstrom": 1.506}
{"bond": "C11=O13", "length_angstrom": 1.209}
{"bond": "C1-H14", "length_angstrom": 1.090}
{"bond": "C1-H15", "length_angstrom": 1.090}
{"bond": "C1-H16", "length_angstrom": 1.085}
{"bond": "C4-H17", "length_angstrom": 1.083}
{"bond": "C5-H18", "length_angstrom": 1.085}
{"bond": "C6-H19", "length_angstrom": 1.085}
{"bond": "C7-H20", "length_angstrom": 1.085}
{"bond": "C8-H21", "length_angstrom": 1.086}
{"bond": "C9-H22", "length_angstrom": 1.083}
{"bond": "C10-H23", "length_angstrom": 1.097}
{"bond": "C10-H24", "length_angstrom": 1.092}
{"bond": "C12-H25", "length_angstrom": 1.085}
{"bond": "C12-H26", "length_angstrom": 1.090}
{"bond": "C12-H27", "length_angstrom": 1.091}

{"angle": "C1-C2-O3", "value_degrees": 121.0}
{"angle": "C1-C2-C4", "value_degrees": 119.2}
{"angle": "O3-C2-C4", "value_degrees": 119.8}
{"angle": "C2-C4-C5", "value_degrees": 124.5}
{"angle": "C4-C5-C6", "value_degrees": 123.7}
{"angle": "C5-C6-C7", "value_degrees": 123.1}
{"angle": "C6-C7-C8", "value_degrees": 123.8}
{"angle": "C7-C8-C9", "value_degrees": 123.3}
{"angle": "C8-C9-C10", "value_degrees": 123.8}
{"angle": "C9-C10-C11", "value_degrees": 113.4}
{"angle": "C10-C11-C12", "value_degrees": 115.8}
{"angle": "C10-C11-O13", "value_degrees": 121.9}
{"angle": "C12-C11-O13", "value_degrees": 122.3}

CC(=O)/C=C/C=C\C=C\CC(C)=O:

{"bond": "C1-C2", "length_angstrom": 1.506}
{"bond": "C2=O3", "length_angstrom": 1.216}
{"bond": "C2-C4", "length_angstrom": 1.482}
{"bond": "C4=C5", "length_angstrom": 1.345}
{"bond": "C5-C6", "length_angstrom": 1.443}
{"bond": "C6=C7", "length_angstrom": 1.352}
{"bond": "C7-C8", "length_angstrom": 1.448}
{"bond": "C8=C9", "length_angstrom": 1.341}
{"bond": "C9-C10", "length_angstrom": 1.490}
{"bond": "C10-C11", "length_angstrom": 1.520}
{"bond": "C11-C12", "length_angstrom": 1.506}
{"bond": "C11=O13", "length_angstrom": 1.210}
{"bond": "C1-H14", "length_angstrom": 1.091}
{"bond": "C1-H15", "length_angstrom": 1.085}
{"bond": "C1-H16", "length_angstrom": 1.091}
{"bond": "C4-H17", "length_angstrom": 1.084}
{"bond": "C5-H18", "length_angstrom": 1.083}
{"bond": "C6-H19", "length_angstrom": 1.083}
{"bond": "C7-H20", "length_angstrom": 1.084}
{"bond": "C8-H21", "length_angstrom": 1.084}
{"bond": "C9-H22", "length_angstrom": 1.083}
{"bond": "C10-H23", "length_angstrom": 1.097}
{"bond": "C10-H24", "length_angstrom": 1.092}
{"bond": "C12-H25", "length_angstrom": 1.091}
{"bond": "C12-H26", "length_angstrom": 1.090}
{"bond": "C12-H27", "length_angstrom": 1.085}

{"angle": "C1-C2-O3", "value_degrees": 121.8}
{"angle": "C1-C2-C4", "value_degrees": 116.2}
{"angle": "O3-C2-C4", "value_degrees": 122.0}
{"angle": "C2-C4-C5", "value_degrees": 121.1}
{"angle": "C4-C5-C6", "value_degrees": 123.7}
{"angle": "C5-C6-C7", "value_degrees": 125.3}
{"angle": "C6-C7-C8", "value_degrees": 126.3}
{"angle": "C7-C8-C9", "value_degrees": 122.4}
{"angle": "C8-C9-C10", "value_degrees": 123.7}
{"angle": "C9-C10-C11", "value_degrees": 113.5}
{"angle": "C10-C11-C12", "value_degrees": 115.8}
{"angle": "C10-C11-O13", "value_degrees": 121.9}
{"angle": "C12-C11-O13", "value_degrees": 122.3}